## Electron affinities of radicals, calculated (isolated molecules, 298.15 K, machine-learned potential, ±0.4 kcal/mol)

radical: anion | electron affinity (kcal/mol)
OCC([S])Cl: OCC([S-])Cl | 70.0
[O]CCC(Cl)Cl: [O-]CCC(Cl)Cl | 55.1
[C]#CC(F)COC: [C-]#CC(F)COC | 79.0
[C]#CCC(C)F: [C-]#CCC(C)F | 72.4